**Heats of reaction, computed (isolated molecules, 298.15 K, from a machine-learned potential, ±0.03 eV)**

reaction: heat of reaction (eV)
- Clc1nc2ccc(C3CC3)cc2[nH]1 + ClCl (chlorine) = Clc1nc2cc(Cl)c(C3CC3)cc2[nH]1 + Cl (hydrogen chloride): -1.238
- Clc1nc2ccc(C3CC3)cc2[nH]1 + ClCl (chlorine) = Clc1nc2ccc(C3CC3Cl)cc2[nH]1 + Cl (hydrogen chloride): -1.207
- Clc1nc2ccc(C3CC3)cc2[nH]1 + [H][H] (hydrogen) = CC(C)c1ccc2nc(Cl)[nH]c2c1: -1.598
- Clc1nc2ccc(C3CC3)cc2[nH]1 + O[N+](=O)[O-] (nitric acid) = O=[N+]([O-])c1c(C2CC2)ccc2nc(Cl)[nH]c12 + O (water): -1.285
- Clc1nc2ccc(C3CC3)cc2[nH]1 + O[N+](=O)[O-] (nitric acid) = O=[N+]([O-])c1cc2nc(Cl)[nH]c2cc1C1CC1 + O (water): -1.199
- Clc1nc2ccc(C3CC3)cc2[nH]1 + ClCl (chlorine) = Clc1nc2ccc(C3CC3)c(Cl)c2[nH]1 + Cl (hydrogen chloride): -1.277
- Clc1nc2ccc(C3CC3)cc2[nH]1 + [H][H] (hydrogen) = CCCc1ccc2nc(Cl)[nH]c2c1: -1.561
- Clc1nc2ccc(C3CC3)cc2[nH]1 + ClCl (chlorine) = Clc1nc2ccc(C3(Cl)CC3)cc2[nH]1 + Cl (hydrogen chloride): -1.244
- Clc1nc2ccc(Cc3ccccc3)cc2[nH]1 + O[N+](=O)[O-] (nitric acid) = O=[N+]([O-])c1cc2nc(Cl)[nH]c2cc1Cc1ccccc1 + O (water): -1.222
- Clc1nc2ccc(Cc3ccccc3)cc2[nH]1 + ClCl (chlorine) = Clc1ccc(Cc2ccc3nc(Cl)[nH]c3c2)cc1 + Cl (hydrogen chloride): -1.276
- Clc1nc2ccc(Cc3ccccc3)cc2[nH]1 + C (methane) = Cc1ccc2nc(Cl)[nH]c2c1 + Cc1ccccc1 (toluene): 0.120
- Clc1nc2ccc(Cc3ccccc3)cc2[nH]1 + ClCl (chlorine) = Clc1nc2cc(Cl)c(Cc3ccccc3)cc2[nH]1 + Cl (hydrogen chloride): -1.285
- Clc1nc2ccc(Cc3ccccc3)cc2[nH]1 + O[N+](=O)[O-] (nitric acid) = O=[N+]([O-])c1cc(Cc2ccccc2)cc2[nH]c(Cl)nc12 + O (water): -1.114
- Clc1nc2ccc(Cc3ccccc3)cc2[nH]1 + ClCl (chlorine) = Clc1nc2ccc(C(Cl)c3ccccc3)cc2[nH]1 + Cl (hydrogen chloride): -1.231
- Clc1nc2ccccc2[nH]1 + O[N+](=O)[O-] (nitric acid) = O=[N+]([O-])c1ccc2[nH]c(Cl)nc2c1 + O (water): -1.322
- Clc1nc2ccccc2[nH]1 + O[N+](=O)[O-] (nitric acid) = O=[N+]([O-])c1cccc2nc(Cl)[nH]c12 + O (water): -1.413
- Clc1nc2ccccc2[nH]1 + ClCl (chlorine) = Clc1nc2c(Cl)cccc2[nH]1 + Cl (hydrogen chloride): -1.209
- Clc1nc2ccccc2[nH]1 + ClCl (chlorine) = Clc1nc2cccc(Cl)c2[nH]1 + Cl (hydrogen chloride): -1.278